**Calculated enthalpies of isomers (isolated molecules, 298.15 K)**

C4H5F3O2S (±0.2 kcal/mol):

{"isomer": "FC(F)(F)O/C=C\\OCS", "relative_enthalpy_kcal_per_mol": 0.0}
{"isomer": "FC(F)(F)O/C=C/OCS", "relative_enthalpy_kcal_per_mol": 0.5}

C7H13BrS (±0.19 kcal/mol):

{"isomer": "CS[C@H]1CCCC[C@H]1Br", "relative_enthalpy_kcal_per_mol": 1.0}
{"isomer": "CS[C@H]1CCCC[C@@H]1Br", "relative_enthalpy_kcal_per_mol": 0.0}

C14H21FN2O2Si (±0.9 kcal/mol):

{"isomer": "COc1noc2c([Si](C)(C)[C@H](N)F)cc(C(C)C)cc12", "relative_enthalpy_kcal_per_mol": 0.4}
{"isomer": "C#C[C@H]1CC[C@@H](C#N)N(COC(=O)C[Si](C)(C)C)[C@@H]1F", "relative_enthalpy_kcal_per_mol": 0.0}

C13H19F3N4OS2 (±0.3 kcal/mol):

{"isomer": "CCOc1cnnnc1SC[C@H]1CCSCNC[C@@H]1C(F)(F)F", "relative_enthalpy_kcal_per_mol": 0.2}
{"isomer": "CCOc1cnnnc1SC[C@H]1CCSCNC[C@H]1C(F)(F)F", "relative_enthalpy_kcal_per_mol": 0.0}

C17H30N3O2PSi (±0.3 kcal/mol):

{"isomer": "C[P@](C/C=N/c1cccnc1)O[C@@]1([Si](C)(C)CN)CC[C@H](CO)C1", "relative_enthalpy_kcal_per_mol": 1.8}
{"isomer": "C[P@](C/C=N/c1cccnc1)O[C@]1([Si](C)(C)CN)CC[C@@H](CO)C1", "relative_enthalpy_kcal_per_mol": 1.9}
{"isomer": "C[P@](C/C=N/c1cccnc1)O[C@@]1([Si](C)(C)CN)CC[C@@H](CO)C1", "relative_enthalpy_kcal_per_mol": 0.0}
{"isomer": "C[P@](C/C=N\\c1cccnc1)O[C@]1([Si](C)(C)CN)CC[C@H](CO)C1", "relative_enthalpy_kcal_per_mol": 3.8}

C14H24N2O4S (±0.3 kcal/mol):

{"isomer": "CCOCCN(OC(=O)[C@H]1O[C@@H]2CCCN[C@@H]2S1)C1CC1", "relative_enthalpy_kcal_per_mol": 0.0}
{"isomer": "CCOCCN(OC(=O)[C@H]1O[C@H]2CCCN[C@H]2S1)C1CC1", "relative_enthalpy_kcal_per_mol": 1.1}
{"isomer": "CCOCCN(OC(=O)[C@H]1O[C@H]2CCCN[C@@H]2S1)C1CC1", "relative_enthalpy_kcal_per_mol": 1.3}
{"isomer": "CCOCCN(OC(=O)[C@H]1O[C@@H]2CCCN[C@H]2S1)C1CC1", "relative_enthalpy_kcal_per_mol": 2.4}

C5H11NO3 (±0.4 kcal/mol):

{"isomer": "CC[C@H](O)[C@H](O)C(N)=O", "relative_enthalpy_kcal_per_mol": 0.0}
{"isomer": "NC[C@H](O)[C@H](O)CC=O", "relative_enthalpy_kcal_per_mol": 23.1}
{"isomer": "NC[C@H](O)[C@H](O)[C@@H]1CO1", "relative_enthalpy_kcal_per_mol": 46.3}

C7H16N2O3S (±0.6 kcal/mol):

{"isomer": "CC(C)(C)CS(=O)(=O)NCC(N)=O", "relative_enthalpy_kcal_per_mol": 2.1}
{"isomer": "CN(C)CC(=O)N(C)CS(C)(=O)=O", "relative_enthalpy_kcal_per_mol": 30.8}
{"isomer": "CN(C)CN(C)C(=O)CS(C)(=O)=O", "relative_enthalpy_kcal_per_mol": 27.1}
{"isomer": "CC(C)(C)CNS(=O)(=O)CC(N)=O", "relative_enthalpy_kcal_per_mol": 0.0}
{"isomer": "CC(C)CNC(=O)NCS(C)(=O)=O", "relative_enthalpy_kcal_per_mol": 2.4}
{"isomer": "CC(=O)NCNS(=O)(=O)CC(C)C", "relative_enthalpy_kcal_per_mol": 2.7}